**Enthalpies of homolysis, calculated (isolated molecules, 298.15 K, from a machine-learned potential, ±1.9 kJ/mol)**

**NC=CCl**

bond: radicals formed | enthalpy of homolysis (kJ/mol)
C-N: [NH2] + [CH]=CCl | 439.7
C-Cl: [CH]=CN + [Cl] | 411.2
N-H: [NH]C=CCl + [H] | 371.2
C-H: N[C]=CCl + [H] | 452.4
C-H: NC=[C]Cl + [H] | 473.5

**NC=CF**

C-N: [NH2] + [CH]=CF | 437.5
C-F: [CH]=CN + [F] | 519.6
N-H: [NH]C=CF + [H] | 367.2
C-H: N[C]=CF + [H] | 453.9
C-H: NC=[C]F + [H] | 486.9

**NC=Cc1cccs1**

C-N: [NH2] + [CH]=Cc1cccs1 | 433.4
C-C: [CH]=CN + [c]1cccs1 | 521.0
N-H: [NH]C=Cc1cccs1 + [H] | 339.4
C-H: N[C]=Cc1cccs1 + [H] | 449.5
C-H: NC=[C]c1cccs1 + [H] | 437.4
C-H: NC=Cc1[c]ccs1 + [H] | 475.1
C-H: NC=Cc1c[c]cs1 + [H] | 482.4
C-H: NC=Cc1cc[c]s1 + [H] | 492.4

**C#CC=CN(C)CC#C**

C-C: [C]#C + [CH]=CN(C)CC#C | 589.9
C-N: [CH]=CC#C + C#CC[N]C | 421.1
C-N: C#CC=C[N]CC#C + [CH3] | 278.8
C-N: C#CC=C[N]C + C#C[CH2] | 222.9
C-C: C#CC=CN([CH2])C + [C]#C | 475.2
C-H: [C]#CC=CN(C)CC#C + [H] | 501.2
C-H: C#C[C]=CN(C)CC#C + [H] | 430.9
C-H: C#CC=[C]N(C)CC#C + [H] | 452.8
C-H: C#CC=CN([CH2])CC#C + [H] | 387.0
C-H: C#C[CH]N(C)C=CC#C + [H] | 332.1
C-H: [C]#CCN(C)C=CC#C + [H] | 555.4

**C#CCN(C)C=C**

C-C: [C]#C + [CH2]N(C)C=C | 476.9
C-N: C#C[CH2] + C=C[N]C | 240.7
C-N: C#CC[N]C=C + [CH3] | 296.7
C-N: C#CC[N]C + [CH]=C | 406.2
C-H: [C]#CCN(C)C=C + [H] | 554.5
C-H: C#C[CH]N(C)C=C + [H] | 332.7
C-H: C#CCN([CH2])C=C + [H] | 387.8
C-H: C#CCN(C)[C]=C + [H] | 449.2
C-H: [CH]=CN(C)CC#C + [H] | 473.0

**C=CCC=CN(C)C**

C-C: [CH]=C + [CH2]C=CN(C)C | 350.9
C-C: [CH2]C=C + [CH]=CN(C)C | 362.2
C-N: [CH]=CCC=C + C[N]C | 398.6
C-N: C=CCC=C[N]C + [CH3] | 281.4
C-H: [CH]=CCC=CN(C)C + [H] | 466.1
C-H: C=[C]CC=CN(C)C + [H] | 451.1
C-H: C=C[CH]C=CN(C)C + [H] | 307.3
C-H: C=CC[C]=CN(C)C + [H] | 459.9
C-H: C=CCC=[C]N(C)C + [H] | 446.7
C-H: [CH2]N(C)C=CCC=C + [H] | 379.9